## Conformers of CC(C)(C)[C@H]1COC[C@](NN)(C(=O)c2c[nH]cn2)C1, computed (isolated molecules, atoms numbered as in the SMILES, hydrogens last, ±0.4 kJ/mol)

| conformer | shape | ΔE (kJ/mol) |
| --- | --- | --- |
| 1 | C1-C2-C5-C6 61°; C8-C9-N10-N11 180°; C9-N10-N11-H35 -84°; C8-C9-C12-O13 -129°; C9-C12-C14-C15 -173°; C2 on C5 equatorial; N10 on C9 equatorial; C12 on C9 axial; hydrogen bond N10-H···N18 2.30 Å | 0.0 |
| 2 | C1-C2-C5-C6 64°; C8-C9-N10-N11 -169°; C9-N10-N11-H35 96°; C8-C9-C12-O13 -116°; C9-C12-C14-C15 -170°; C2 on C5 equatorial; N10 on C9 equatorial; C12 on C9 axial; hydrogen bond N10-H···N18 2.21 Å | 1.1 |
| 3 | C1-C2-C5-C6 -72°; C8-C9-N10-N11 56°; C9-N10-N11-H35 91°; C8-C9-C12-O13 -116°; C9-C12-C14-C15 -180°; hydrogen bond N10-H···N18 2.21 Å | 18.7 |
| 4 | C1-C2-C5-C6 -72°; C8-C9-N10-N11 -72°; C9-N10-N11-H35 85°; C8-C9-C12-O13 -6°; C9-C12-C14-C15 -175°; hydrogen bond N10-H···N18 2.26 Å | 19.3 |
| 5 | C1-C2-C5-C6 59°; C8-C9-N10-N11 -61°; C9-N10-N11-H35 -95°; C8-C9-C12-O13 -141°; C9-C12-C14-C15 -172°; C2 on C5 equatorial; N10 on C9 equatorial; C12 on C9 axial; hydrogen bond N11-H···N18 2.28 Å | 19.6 |